Enthalpies of isomers (calculated, isolated molecules, 298.15 K):

**C5H5F3O4 (±0.01 eV)**

isomer	relative enthalpy (eV)
O=C(O)/C=C/[C@@H](O)OC(F)(F)F	0.000
O=C(O)/C=C\[C@@H](O)OC(F)(F)F	0.055

**C9H9F3N2O7S (±0.014 eV)**

isomer	relative enthalpy (eV)
C[C@@]1(C(=O)OC[N+](=O)[O-])C[C@]1(C#N)S(=O)(=O)COC(F)(F)F	0.000
C[C@@]1(C(=O)OC[N+](=O)[O-])C[C@@]1(C#N)S(=O)(=O)COC(F)(F)F	0.099

**C6H8F3NO3 (±0.02 eV)**

isomer	relative enthalpy (eV)
CN(CC(F)(F)F)C(=O)CC(=O)O	0.000
CN(CC(=O)O)C(=O)CC(F)(F)F	0.051
N#CCC[C@@H](O)[C@H](O)OC(F)(F)F	0.882
C/N=C(\CC(=O)OC)OC(F)(F)F	1.133
C/N=C(/COC(F)(F)F)C(=O)OC	1.532
O=[N+]([O-])[C@@H]1CCC[C@@H](C(F)(F)F)O1	3.443

**C8H9FN2O (±0.02 eV)**

isomer	relative enthalpy (eV)
NC(=O)CNc1cccc(F)c1	0.000
NCC(=O)Nc1cccc(F)c1	0.060
N=C(CF)OCc1ccncc1	1.150
NNc1ccc(CC=O)c(F)c1	1.737
O=N[C@@H](CCF)c1ccncc1	3.006

**C2H5ClFN (±0.011 eV)**

isomer	relative enthalpy (eV)
N[C@@H](F)CCl	0.000
N[C@@H](Cl)CF	0.211
NC[C@@H](F)Cl	0.286
FCNCCl	0.359

**C6H7NO3S (±0.02 eV)**

isomer	relative enthalpy (eV)
C[S@@](=O)c1ccc(C(=O)O)[nH]1	0.000
CS(=O)(=O)c1ccc(C=O)[nH]1	0.401
C[S@@](=O)c1ccc(C(N)=O)o1	0.744
O=[N+]([O-])c1ccc(CCO)s1	2.852

**C9H5BrO3 (±0.02 eV)**

isomer	relative enthalpy (eV)
O=C(O)c1ccc2cc(Br)oc2c1	0.000
O=C(O)c1cc2ccc(Br)cc2o1	0.002

**C10H18N2OS (±0.01 eV)**

isomer	relative enthalpy (eV)
C1NC[C@@H]2CS[C@H]3COCC[C@@H]3[C@@H]2N1	0.000
C1NC[C@@H]2CS[C@@H]3COCC[C@H]3[C@H]2N1	0.224
C1NC[C@@H]2CS[C@@H]3COCC[C@@H]3[C@@H]2N1	0.330
C1NC[C@@H]2CS[C@@H]3COCC[C@H]3[C@@H]2N1	0.383